# Enthalpies of isomers, calculated (isolated molecules, 298.15 K)

## C10H10N2O2S (±0.2 kcal/mol)

| isomer | ΔH relative to the lowest isomer listed (kcal/mol) |
| --- | --- |
| Nc1ccc([C@H]2C(=O)NC(=O)[C@H]2S)cc1 | 0.6 |
| Nc1ccc([C@H]2C(=O)NC(=O)[C@@H]2S)cc1 | 0.0 |

## C13H18N2O (±0.3 kcal/mol)

| isomer | ΔH relative to the lowest isomer listed (kcal/mol) |
| --- | --- |
| NC(=O)[C@H]1CCC[C@@H](Cc2ccccc2)N1 | 0.0 |
| NC(=O)[C@H]1CCC[C@H](Cc2ccccc2)N1 | 2.3 |

## C12H9F2N5O (±0.9 kcal/mol)

| isomer | ΔH relative to the lowest isomer listed (kcal/mol) |
| --- | --- |
| Cc1nnc(C(F)(F)Nc2nccc3ccncc23)o1 | 0.0 |
| C#Cn1cc(NC(=O)N(c2cccnc2)C(F)F)cn1 | 45.7 |

## C7H11N5O6 (±0.3 kcal/mol)

| isomer | ΔH relative to the lowest isomer listed (kcal/mol) |
| --- | --- |
| O=C(O/C=N\O)n1cc([C@H](CO)NO)nc1NO | 0.0 |
| O=C(O/C=N/O)n1cc([C@H](CO)NO)nc1NO | 2.1 |

## C8H11N (±0.19 kcal/mol)

| isomer | ΔH relative to the lowest isomer listed (kcal/mol) |
| --- | --- |
| C=C/N=C/C=C/C1CC1 | 0.0 |
| C=C/N=C\C=C/C1CC1 | 5.9 |
| C=C/N=C\C=C\C1CC1 | 5.5 |
| C=C/N=C/C=C\C1CC1 | 3.5 |

## C18H32O3SSi (±0.3 kcal/mol)

| isomer | ΔH relative to the lowest isomer listed (kcal/mol) |
| --- | --- |
| CSC[Si](C)(C)[C@H]1C[C@@H]2[C@H](CC[C@@]2(CO)C(=O)C2CCCC2)O1 | 0.0 |
| CSC[Si](C)(C)[C@H]1C[C@H]2[C@@H](CC[C@@]2(CO)C(=O)C2CCCC2)O1 | 0.9 |
| CSC[Si](C)(C)[C@H]1C[C@@H]2[C@H](CC[C@]2(CO)C(=O)C2CCCC2)O1 | 2.0 |
| CSC[Si](C)(C)[C@H]1C[C@H]2[C@@H](CC[C@]2(CO)C(=O)C2CCCC2)O1 | 0.6 |

## C5H9NS (±0.3 kcal/mol)

| isomer | ΔH relative to the lowest isomer listed (kcal/mol) |
| --- | --- |
| CC#CC[C@H](N)S | 33.9 |
| C=C(S)/C=C/CN | 25.3 |
| NC(=S)CC1CC1 | 15.2 |
| CS/C=C\C=C\N | 20.8 |
| C=CC(=N)CSC | 20.0 |
| C=C(C)N1C[C@H]1S | 39.6 |
| C=CC/C(S)=N/C | 21.9 |
| C=CCS/C=C\N | 24.4 |
| CC(C)(C#N)CS | 0.0 |
| NC/C=C/C=C/S | 25.0 |
| C/N=C/C=C/SC | 24.7 |
| C1C[C@H]2N[C@H]2CS1 | 22.4 |

## C9H10OS2 (±0.5 kcal/mol)

| isomer | ΔH relative to the lowest isomer listed (kcal/mol) |
| --- | --- |
| C=CCC(=S)OCc1cccs1 | 28.1 |
| O=C1[C@@H](S)CC[C@H]1c1cccs1 | 2.4 |
| c1ccc(S[C@H]2CCOS2)cc1 | 20.6 |
| O=CCSSCc1ccccc1 | 1.1 |
| C#CCCSSCc1ccco1 | 49.7 |
| CSc1cccc(C(=O)CS)c1 | 0.4 |
| CSCC(=O)c1cccc(S)c1 | 0.0 |
| C=CO[C@H](/C=C\S)c1cccs1 | 39.9 |
| C[S@](=O)/C=C/c1cccc(S)c1 | 26.3 |